Distorted molecules, computed positions (Å) and forces (meV/Å, ±9). Atoms in the order of the SMILES, hydrogens last

## NC[C@H]1CCC=C[C@@H]1C1CC1

Energy above the relaxed shape: 156 meV

N1: at (-2.283, 0.903, 2.077); force (10, -11, -12)
C2: at (-1.481, -0.030, 1.292); force (-16, 23, 19)
C3: at (-0.280, 0.558, 0.548); force (1, 23, -36)
C4: at (0.753, 1.144, 1.504); force (71, 30, 83)
C5: at (1.847, 1.891, 0.753); force (1721, 463, 1402)
C6: at (2.356, 1.081, -0.401); force (78, 14, 50)
C7: at (1.717, 0.007, -0.870); force (-7, 30, 18)
C8: at (0.387, -0.485, -0.359); force (3, -31, 0)
C9: at (-0.485, -0.884, -1.530); force (21, 8, 14)
C10: at (-0.172, -2.153, -2.271); force (-2, 7, -43)
C11: at (-1.417, -2.057, -1.434); force (-18, -11, 13)
H12: at (-1.722, 1.356, 2.785); force (1, 4, 10)
H13: at (-2.648, 1.636, 1.484); force (-3, 1, -4)
H14: at (-1.126, -0.814, 1.967); force (2, -6, 0)
H15: at (-2.148, -0.509, 0.579); force (11, -5, -3)
H16: at (-0.645, 1.370, -0.098); force (-4, -8, 2)
H17: at (0.277, 1.816, 2.220); force (4, -5, -5)
H18: at (1.199, 0.325, 2.078); force (-6, -4, -5)
H19: at (2.755, 2.156, 1.493); force (-1943, -550, -1590)
H20: at (1.463, 2.850, 0.390); force (92, 11, 70)
H21: at (3.289, 1.385, -0.862); force (-14, 2, 5)
H22: at (2.146, -0.550, -1.695); force (5, 4, -6)
H23: at (0.562, -1.394, 0.236); force (-3, 10, -2)
H24: at (-0.818, -0.053, -2.140); force (-11, 8, -5)
H25: at (0.637, -2.760, -1.891); force (11, -8, 7)
H26: at (-0.280, -2.161, -3.345); force (2, -4, 18)
H27: at (-2.369, -2.001, -1.940); force (3, 3, 3)
H28: at (-1.430, -2.602, -0.501); force (-5, -1, -3)

## C#CCC(Cc1cccs1)(OC)OC

Energy above the relaxed shape: 7876 meV

C1: at (-1.203, 0.236, 3.439); force (8359, 5628, -11120)
C2: at (-0.627, 0.828, 2.507); force (-2417, -2721, 3107)
C3: at (-0.130, 1.217, 1.253); force (5178, -4641, 1502)
C4: at (0.735, 0.100, 0.390); force (-2932, 1512, -260)
C5: at (-0.044, -1.078, 0.049); force (-7966, 2043, 3223)
C6: at (-1.356, -0.910, -0.786); force (5268, 1725, -5418)
C7: at (-1.442, -0.441, -2.254); force (-7319, -1824, 7794)
C8: at (-2.826, -0.055, -2.476); force (3831, -1395, -216)
C9: at (-3.642, -0.303, -1.375); force (-2006, 1764, -4373)
S10: at (-2.750, -0.788, -0.122); force (-4294, -946, 5158)
O11: at (1.323, 0.629, -0.854); force (-9205, -10431, 2071)
C12: at (2.149, 1.497, -0.730); force (6196, 10207, 847)
O13: at (1.613, -0.256, 1.301); force (5368, -2119, 765)
C14: at (2.613, -1.270, 0.842); force (2081, 299, -473)
H15: at (-1.741, -0.039, 4.089); force (-6817, -3736, 8778)
H16: at (0.709, 1.766, 1.259); force (2414, 3268, 1006)
H17: at (-0.697, 1.528, 0.579); force (-5725, 3128, -5093)
H18: at (-0.455, -1.513, 1.057); force (1345, 444, -1753)
H19: at (0.538, -1.641, -0.443); force (4109, -4898, -3316)
H20: at (-0.546, -0.315, -2.530); force (6098, 1265, -3696)
H21: at (-2.991, 0.202, -3.497); force (-1264, 476, -293)
H22: at (-4.725, -0.135, -1.623); force (1057, -511, 1588)
H23: at (2.861, 1.561, 0.127); force (128, -950, -773)
H24: at (1.671, 2.490, -0.673); force (-109, 657, 514)
H25: at (2.478, 1.582, -1.724); force (2482, 469, -1114)
H26: at (3.224, -1.133, -0.157); force (-2211, 230, 1417)
H27: at (2.347, -2.302, 0.984); force (-1430, -320, -695)
H28: at (3.481, -1.357, 1.497); force (-219, 1375, 828)

## C=C(C)[C@H]1C(=O)NC(=O)[C@@H]1C1CC1

Energy above the relaxed shape: 9111 meV

C1: at (-1.899, -0.106, -2.043); force (118, 6358, 136)
C2: at (-1.440, -0.732, -1.068); force (2256, -225, 7815)
C3: at (-1.319, -2.113, -1.081); force (4603, -5521, -510)
C4: at (-0.947, -0.140, 0.354); force (-1502, 961, -4282)
C5: at (-1.457, -0.903, 1.501); force (-4077, 588, 2229)
O6: at (-2.691, -1.109, 1.706); force (3942, -149, -247)
N7: at (-0.383, -1.035, 2.408); force (-3068, 524, -3119)
C8: at (0.783, -0.514, 1.808); force (673, -4617, 7975)
O9: at (1.771, -0.624, 2.473); force (2066, 990, -122)
C10: at (0.560, -0.203, 0.522); force (-4633, 7233, -2420)
C11: at (1.036, 1.207, 0.377); force (374, 3429, 155)
C12: at (2.367, 1.529, -0.072); force (12426, -1546, 8036)
C13: at (1.508, 2.048, -0.904); force (-3440, -25255, -4055)
H14: at (-2.259, -0.559, -2.824); force (-1757, -2316, -4351)
H15: at (-1.861, 0.971, -2.007); force (-425, 239, -266)
H16: at (-1.277, -2.372, -2.127); force (-929, -1109, -276)
H17: at (-1.759, -2.823, -0.392); force (-1240, 431, -173)
H18: at (-0.177, -2.533, -0.834); force (-1992, 1624, -360)
H19: at (-1.384, 0.953, 0.306); force (1041, -2009, 793)
H20: at (-0.600, -1.389, 3.309); force (686, -124, 830)
H21: at (1.119, -0.627, -0.125); force (3210, -4115, -4347)
H22: at (0.579, 1.940, 1.017); force (32, -207, 769)
H23: at (3.300, 0.764, -0.138); force (-2862, 1033, -773)
H24: at (3.167, 2.346, 0.587); force (-2925, -1779, -1427)
H25: at (1.432, 2.837, -1.038); force (-3130, 22371, -3827)
H26: at (1.285, 1.189, -1.830); force (557, 3190, 1820)